# Reaction thermochemistry, computed (isolated molecules, 298.15 K, from a machine-learned potential, ±2 kJ/mol)

reaction,heat of reaction (kJ/mol),ΔG (kJ/mol)
CCOCOC(C)=O + C -> CC + CCOCOC=O,44,42
CCOCOC(C)=O + ClCl -> CCOC(Cl)OC(C)=O + Cl,-131,-129